Bonds broken and formed, computed (gas phase, 298.15 K, bond dissociation enthalpies in kJ/mol, machine-learned potential, ±2 kJ/mol)

COCNCOC(C)=O + C -> COC + CNCOC(C)=O: ΔH 43.7 kJ/mol
  broken: O-C in COCNCOC(C)=O 346.5, C-H in C 438.0
  formed: O-C in COC 349.5, C-H in CNCOC(C)=O 391.3

O=C(O)C1CCN(Cc2ccccc2)CC1 + CCl -> C + O=C(O)C1CCN(Cc2ccccc2)C(Cl)C1: ΔH -46.9 kJ/mol
  broken: H-C in O=C(O)C1CCN(Cc2ccccc2)CC1 386.2, C-Cl in CCl 349.7
  formed: H-C in C 438.0, C-Cl in O=C(O)C1CCN(Cc2ccccc2)C(Cl)C1 344.8